## Deprotonation enthalpies (computed, gas phase, 298.15 K, ±2 kJ/mol)

### COC(=O)c1cccc2cc(C(C)(C)C)[nH]c12

ion formed: atom, deprotonation enthalpy (kJ/mol)
- COC(=O)c1cccc2cc(C(C)(C)C)[n-]c12: N, 1463

### COc1cc(CO)no1

- COc1cc(C[O-])no1: O, 1535

### COC(=O)CC=CCC(N)=O

- COC(=O)[CH-]C=CCC(N)=O: C, 1459
- COC(=O)CC=C[CH-]C(N)=O: C, 1501
- COC(=O)CC=CCC([NH-])=O: N, 1503

### C=CC(N)C(=O)NCCN

- C=CC(N)C(=O)[N-]CCN: N, 1476
- C=C[C-](N)C(=O)NCCN: C, 1493
- C=CC([NH-])C(=O)NCCN: N, 1558
- C=CC(N)C(=O)NCC[NH-]: N, 1583

### CP(C)C1COC(=O)C1c1ccncc1

- CP(C)C1COC(=O)[C-]1c1ccncc1: C, 1409